Electron affinities of radicals (calculated, isolated molecules, 298.15 K, ±0.6 kcal/mol)

radical                                 anion                                    electron affinity (kcal/mol)
CN(C)CC([O])CC1CC1                      CN(C)CC([O-])CC1CC1                      46.3
[CH2]S(=O)(=O)OCc1ccc([N+](=O)[O-])cc1  [CH2-]S(=O)(=O)OCc1ccc([N+](=O)[O-])cc1  67.0
[O]c1c[nH]c(Cc2ccccc2)n1                [O-]c1c[nH]c(Cc2ccccc2)n1                37.0
OC1=C[N]C(Cc2ccccc2)=N1                 Oc1c[n-]c(Cc2ccccc2)n1                   53.3
O=C(O)[CH]SCC1CC1                       O=C(O)[CH-]SCC1CC1                       45.3
[CH2]S(=O)(=O)C(CCC(=O)O)CCc1ccccc1     [CH2-]S(=O)(=O)C(CCC(=O)O)CCc1ccccc1     63.0
CS(=O)(=O)[C](CCC(=O)O)CCc1ccccc1       CS(=O)(=O)[C-](CCC(=O)O)CCc1ccccc1       50.6
CS(=O)(=O)C(C[CH]C(=O)O)CCc1ccccc1      CS(=O)(=O)C(C[CH-]C(=O)O)CCc1ccccc1      54.2
CS(=O)(=O)C(CCC([O])=O)CCc1ccccc1       CS(=O)(=O)C(CCC(=O)[O-])CCc1ccccc1       90.6
[O]C(=O)C1C=N1                          O=C([O-])C1C=N1                          82.9
[CH2]S(=O)(=O)OC=CC(C)C                 [CH2-]S(=O)(=O)OC=CC(C)C                 61.3
CN(C)[CH]C(=O)Nc1ccccc1                 CN(C)[CH-]C(=O)Nc1ccccc1                 36.8
CN(C)CC(=O)[N]c1ccccc1                  CN(C)CC(=O)[N-]c1ccccc1                  65.2
[CH2]S(=O)(=O)C1CCCC([N+](=O)[O-])N1    [CH2-]S(=O)(=O)C1CCCC([N+](=O)[O-])N1    64.5
CS(=O)(=O)[C]1CCCC([N+](=O)[O-])N1      CS(=O)(=O)[C-]1CCCC([N+](=O)[O-])N1      41.7